# Computed acidities (gas phase, 298.15 K, from a machine-learned potential, ±0.02 eV)

## CSC=CCS(C)=O

| ion formed | atom | deprotonation enthalpy (eV) |
| --- | --- | --- |
| CSC=C[CH-]S(C)=O | C | 15.399 |
| [CH2-]S(=O)CC=CSC | C | 16.160 |

## C=COC(=O)C[SiH3]

| ion formed | atom | deprotonation enthalpy (eV) |
| --- | --- | --- |
| C=COC(=O)[CH-][SiH3] | C | 15.125 |

## Cc1ncccc1N

| ion formed | atom | deprotonation enthalpy (eV) |
| --- | --- | --- |
| Cc1ncccc1[NH-] | N | 15.689 |

## CC(O)=CCF

| ion formed | atom | deprotonation enthalpy (eV) |
| --- | --- | --- |
| CC([O-])=CCF | O | 15.071 |

## ONCc1nnon1

| ion formed | atom | deprotonation enthalpy (eV) |
| --- | --- | --- |
| [O-]NCc1nnon1 | O | 15.837 |
| O[N-]Cc1nnon1 | N | 15.997 |

## CC(=O)OCCC(C)C

| ion formed | atom | deprotonation enthalpy (eV) |
| --- | --- | --- |
| [CH2-]C(=O)OCCC(C)C | C | 16.089 |